Relaxed molecules, calculated positions (Å). Atoms in the order of the SMILES, hydrogens last

CP(C)[C@@H]1CCO1

atom,x (Å),y (Å),z (Å)
C1,0.661,-0.454,1.661
P2,0.895,-1.166,-0.015
C3,-0.496,-2.365,-0.015
C4,0.087,0.153,-1.018
C5,0.695,1.565,-0.937
C6,-0.695,1.989,-0.450
O7,-1.188,0.633,-0.509
H8,0.851,-1.236,2.397
H9,-0.354,-0.079,1.790
H10,1.377,0.347,1.841
H11,-0.605,-2.799,-1.007
H12,-1.431,-1.883,0.271
H13,-0.276,-3.171,0.683
H14,-0.031,-0.224,-2.036
H15,1.492,1.678,-0.207
H16,1.011,1.987,-1.886
H17,-1.249,2.639,-1.127
H18,-0.743,2.387,0.564

Bonds of each atom but hydrogen, with their lengths:
C1: P2 1.836, H8 1.091, H9 1.090, H10 1.089
P2: C1 1.836, C3 1.836, C4 1.844
C3: P2 1.836, H11 1.088, H12 1.090, H13 1.089
C4: P2 1.844, C5 1.539, O7 1.454, H14 1.092
C5: C4 1.539, C6 1.533, H15 1.087, H16 1.086
C6: C5 1.533, O7 1.444, H17 1.090, H18 1.090
O7: C4 1.454, C6 1.444

Angles: C1–P2–C3 99°, C1–P2–C4 99°, C3–P2–C4 98°, P2–C4–C5 117°, P2–C4–O7 115°, C5–C4–O7 91°, C4–C5–C6 85°, C5–C6–O7 92°, C4–O7–C6 91°

O=[N+]([O-])c1ccc(C#CCCCO)cc1

atom,x (Å),y (Å),z (Å)
O1,3.209,-4.824,-1.073
N2,2.049,-4.780,-0.688
O3,1.307,-5.746,-0.598
C4,1.510,-3.469,-0.310
C5,2.331,-2.356,-0.400
C6,1.815,-1.120,-0.044
C7,0.491,-1.002,0.398
C8,-0.039,0.276,0.758
C9,-0.480,1.357,1.071
C10,-1.041,2.663,1.410
C11,-2.114,3.110,0.413
C12,-1.564,3.308,-0.981
O13,-0.581,4.334,-0.913
C14,-0.310,-2.147,0.479
C15,0.196,-3.388,0.125
H16,3.347,-2.468,-0.744
H17,2.433,-0.237,-0.104
H18,-0.240,3.402,1.428
H19,-1.467,2.616,2.412
H20,-2.543,4.051,0.758
H21,-2.914,2.370,0.375
H22,-2.374,3.595,-1.658
H23,-1.123,2.375,-1.344
H24,-0.160,4.412,-1.769
H25,-1.330,-2.055,0.820
H26,-0.406,-4.281,0.179

Bonds of each atom but hydrogen, with their lengths:
O1: N2 1.223
N2: O1 1.223, O3 1.221, C4 1.467
O3: N2 1.221
C4: N2 1.467, C5 1.386, C15 1.386
C5: C4 1.386, C6 1.386, H16 1.078
C6: C5 1.386, C7 1.401, H17 1.079
C7: C6 1.401, C8 1.430, C14 1.400
C8: C7 1.430, C9 1.209
C9: C8 1.209, C10 1.461
C10: C9 1.461, C11 1.531, H18 1.090, H19 1.090
C11: C10 1.531, C12 1.512, H20 1.090, H21 1.090
C12: C11 1.512, O13 1.423, H22 1.094, H23 1.094
O13: C12 1.423, H24 0.957
C14: C7 1.400, C15 1.386, H25 1.079
C15: C4 1.386, C14 1.386, H26 1.078

Angles: O1–N2–O3 125°, O1–N2–C4 117°, O3–N2–C4 118°, N2–C4–C5 119°, N2–C4–C15 119°, C5–C4–C15 122°, C4–C5–C6 119°, C5–C6–C7 121°, C6–C7–C8 120°, C6–C7–C14 119°, C8–C7–C14 120°, C7–C8–C9 179°, C8–C9–C10 178°, C9–C10–C11 112°, C10–C11–C12 113°, C11–C12–O13 108°, C7–C14–C15 121°, C4–C15–C14 119°

N#C[C@@](N)(CC(=O)O)C[C@@H]1CO1

atom,x (Å),y (Å),z (Å)
N1,3.091,0.653,0.597
C2,2.040,0.463,0.152
C3,0.692,0.238,-0.416
N4,-0.035,1.502,-0.592
C5,0.868,-0.428,-1.791
C6,-0.439,-0.857,-2.446
O7,-0.556,-1.917,-2.995
O8,-1.437,0.030,-2.394
C9,-0.104,-0.674,0.531
C10,-0.142,-0.173,1.945
C11,-1.376,-0.205,2.723
O12,-0.909,1.025,2.157
H13,0.577,2.218,-0.963
H14,-0.406,1.823,0.296
H15,1.497,-1.311,-1.708
H16,1.367,0.277,-2.461
H17,-1.149,0.786,-1.833
H18,-1.120,-0.751,0.140
H19,0.342,-1.669,0.512
H20,0.800,-0.177,2.482
H21,-2.274,-0.601,2.265
H22,-1.327,-0.250,3.802

Bonds of each atom but hydrogen, with their lengths:
N1: C2 1.157
C2: N1 1.157, C3 1.480
C3: C2 1.480, N4 1.469, C5 1.538, C9 1.537
N4: C3 1.469, H13 1.012, H14 1.015
C5: C3 1.538, C6 1.524, H15 1.087, H16 1.093
C6: C5 1.524, O7 1.199, O8 1.336
O7: C6 1.199
O8: C6 1.336, H17 0.984
C9: C3 1.537, C10 1.501, H18 1.091, H19 1.091
C10: C9 1.501, C11 1.459, O12 1.438, H20 1.084
C11: C10 1.459, O12 1.432, H21 1.083, H22 1.081
O12: C10 1.438, C11 1.432

Angles: N1–C2–C3 179°, C2–C3–N4 111°, C2–C3–C5 108°, C2–C3–C9 109°, N4–C3–C5 109°, N4–C3–C9 109°, C5–C3–C9 111°, C3–C5–C6 114°, C5–C6–O7 122°, C5–C6–O8 116°, O7–C6–O8 122°, C3–C9–C10 113°, C9–C10–C11 121°, C9–C10–O12 115°, C11–C10–O12 59°, C10–C11–O12 60°, C10–O12–C11 61°

CC(C)(C)/C(COC(F)(F)F)=N\O

atom,x (Å),y (Å),z (Å)
C1,-1.412,0.070,1.492
C2,-1.005,0.274,0.027
C3,-1.094,-1.076,-0.691
C4,-1.979,1.231,-0.672
C5,0.416,0.825,-0.020
C6,1.551,0.017,-0.578
O7,1.827,-1.038,0.372
C8,2.677,-1.972,-0.066
F9,2.203,-2.643,-1.125
F10,2.884,-2.838,0.909
F11,3.856,-1.462,-0.438
N12,0.836,1.958,0.410
O13,-0.160,2.757,0.971
H14,-1.390,1.005,2.043
H15,-0.744,-0.641,1.978
H16,-2.425,-0.333,1.529
H17,-0.430,-1.817,-0.255
H18,-2.115,-1.447,-0.603
H19,-0.871,-0.985,-1.754
H20,-2.044,2.189,-0.169
H21,-1.678,1.400,-1.706
H22,-2.970,0.774,-0.682
H23,1.297,-0.429,-1.538
H24,2.429,0.648,-0.674
H25,0.338,3.531,1.242

Bonds of each atom but hydrogen, with their lengths:
C1: C2 1.534, H14 1.085, H15 1.090, H16 1.091
C2: C1 1.534, C3 1.532, C4 1.534, C5 1.525
C3: C2 1.532, H17 1.086, H18 1.090, H19 1.090
C4: C2 1.534, H20 1.084, H21 1.090, H22 1.091
C5: C2 1.525, C6 1.501, N12 1.283
C6: C5 1.501, O7 1.446, H23 1.089, H24 1.085
O7: C6 1.446, C8 1.337
C8: O7 1.337, F9 1.340, F10 1.320, F11 1.337
F9: C8 1.340
F10: C8 1.320
F11: C8 1.337
N12: C5 1.283, O13 1.395
O13: N12 1.395, H25 0.959

Angles: C1–C2–C3 108°, C1–C2–C4 110°, C1–C2–C5 109°, C3–C2–C4 107°, C3–C2–C5 111°, C4–C2–C5 111°, C2–C5–C6 121°, C2–C5–N12 128°, C6–C5–N12 111°, C5–C6–O7 107°, C6–O7–C8 115°, O7–C8–F9 113°, O7–C8–F10 108°, O7–C8–F11 113°, F9–C8–F10 108°, F9–C8–F11 106°, F10–C8–F11 108°, C5–N12–O13 114°

O=C(O)CC/N=C\c1ccncc1

atom,x (Å),y (Å),z (Å)
O1,0.663,-2.128,0.309
C2,-0.360,-2.736,0.134
O3,-0.481,-4.051,0.409
C4,-1.634,-2.168,-0.425
C5,-1.595,-0.652,-0.482
N6,-1.633,-0.142,0.880
C7,-0.774,0.708,1.276
C8,0.309,1.368,0.503
C9,1.604,1.379,1.013
C10,2.606,2.017,0.293
N11,2.400,2.648,-0.867
C12,1.152,2.648,-1.338
C13,0.083,2.030,-0.701
H14,0.379,-4.338,0.742
H15,-2.467,-2.513,0.185
H16,-1.766,-2.589,-1.424
H17,-2.490,-0.298,-0.995
H18,-0.718,-0.330,-1.046
H19,-0.820,0.983,2.328
H20,1.834,0.886,1.946
H21,3.622,2.027,0.665
H22,0.998,3.171,-2.274
H23,-0.907,2.079,-1.131

Bonds of each atom but hydrogen, with their lengths:
O1: C2 1.203
C2: O1 1.203, O3 1.349, C4 1.503
O3: C2 1.349, H14 0.966
C4: C2 1.503, C5 1.518, H15 1.089, H16 1.092
C5: C4 1.518, N6 1.455, H17 1.091, H18 1.091
N6: C5 1.455, C7 1.272
C7: N6 1.272, C8 1.485, H19 1.088
C8: C7 1.485, C9 1.392, C13 1.392
C9: C8 1.392, C10 1.389, H20 1.080
C10: C9 1.389, N11 1.336, H21 1.082
N11: C10 1.336, C12 1.334
C12: N11 1.334, C13 1.389, H22 1.083
C13: C8 1.392, C12 1.389, H23 1.080

Angles: O1–C2–O3 123°, O1–C2–C4 126°, O3–C2–C4 112°, C2–C4–C5 112°, C4–C5–N6 108°, C5–N6–C7 121°, N6–C7–C8 129°, C7–C8–C9 119°, C7–C8–C13 123°, C9–C8–C13 118°, C8–C9–C10 119°, C9–C10–N11 124°, C10–N11–C12 117°, N11–C12–C13 124°, C8–C13–C12 119°

COC(=O)/N=C/C=C\C1CCC1

atom,x (Å),y (Å),z (Å)
C1,2.791,-4.487,-1.458
O2,2.874,-3.351,-0.594
C3,1.804,-2.560,-0.633
O4,0.833,-2.770,-1.320
N5,2.012,-1.469,0.249
C6,1.058,-0.610,0.235
C7,1.125,0.564,1.079
C8,0.169,1.508,1.144
C9,-1.118,1.559,0.411
C10,-2.409,1.800,1.240
C11,-2.925,2.699,0.097
C12,-1.461,2.858,-0.366
H13,2.661,-4.168,-2.489
H14,1.954,-5.120,-1.173
H15,3.730,-5.015,-1.334
H16,0.196,-0.762,-0.413
H17,2.019,0.653,1.682
H18,0.341,2.344,1.815
H19,-1.259,0.697,-0.239
H20,-2.991,0.927,1.524
H21,-2.182,2.387,2.131
H22,-3.474,3.597,0.364
H23,-3.506,2.127,-0.624
H24,-0.989,3.720,0.106
H25,-1.249,2.873,-1.433

Bonds of each atom but hydrogen, with their lengths:
C1: O2 1.430, H13 1.087, H14 1.087, H15 1.084
O2: C1 1.430, C3 1.331
C3: O2 1.331, O4 1.208, N5 1.418
O4: C3 1.208
N5: C3 1.418, C6 1.284
C6: N5 1.284, C7 1.447, H16 1.089
C7: C6 1.447, C8 1.345, H17 1.082
C8: C7 1.345, C9 1.482, H18 1.086
C9: C8 1.482, C10 1.553, C12 1.552, H19 1.089
C10: C9 1.553, C11 1.543, H20 1.087, H21 1.091
C11: C10 1.543, C12 1.544, H22 1.086, H23 1.088
C12: C9 1.552, C11 1.544, H24 1.090, H25 1.088

Angles: C1–O2–C3 114°, O2–C3–O4 124°, O2–C3–N5 109°, O4–C3–N5 127°, C3–N5–C6 114°, N5–C6–C7 120°, C6–C7–C8 124°, C7–C8–C9 128°, C8–C9–C10 118°, C8–C9–C12 118°, C10–C9–C12 87°, C9–C10–C11 88°, C10–C11–C12 88°, C9–C12–C11 88°

N#Cc1ccc(/C=C(\O)C2CC2)cc1

atom,x (Å),y (Å),z (Å)
N1,6.165,-0.975,-0.906
C2,5.049,-0.713,-0.734
C3,3.668,-0.394,-0.520
C4,2.690,-0.911,-1.371
C5,1.352,-0.615,-1.164
C6,0.957,0.203,-0.095
C7,-0.427,0.551,0.210
C8,-1.558,0.150,-0.393
O9,-1.535,-0.670,-1.485
C10,-2.914,0.560,0.037
C11,-3.777,-0.451,0.763
C12,-3.248,0.758,1.481
C13,1.956,0.721,0.743
C14,3.294,0.431,0.542
H15,2.985,-1.545,-2.195
H16,0.610,-1.020,-1.833
H17,-0.567,1.226,1.043
H18,-2.437,-0.945,-1.666
H19,-3.432,1.197,-0.670
H20,-4.828,-0.486,0.521
H21,-3.323,-1.401,1.002
H22,-2.460,0.595,2.200
H23,-3.942,1.545,1.727
H24,1.670,1.359,1.568
H25,4.050,0.835,1.199

Bonds of each atom but hydrogen, with their lengths:
N1: C2 1.159
C2: N1 1.159, C3 1.433
C3: C2 1.433, C4 1.396, C14 1.396
C4: C3 1.396, C5 1.386, H15 1.081
C5: C4 1.386, C6 1.403, H16 1.078
C6: C5 1.403, C7 1.459, C13 1.403
C7: C6 1.459, C8 1.343, H17 1.081
C8: C7 1.343, O9 1.366, C10 1.480
O9: C8 1.366, H18 0.960
C10: C8 1.480, C11 1.515, C12 1.495, H19 1.083
C11: C10 1.515, C12 1.502, H20 1.079, H21 1.080
C12: C10 1.495, C11 1.502, H22 1.079, H23 1.078
C13: C6 1.403, C14 1.384, H24 1.081
C14: C3 1.396, C13 1.384, H25 1.080

Angles: N1–C2–C3 180°, C2–C3–C4 120°, C2–C3–C14 120°, C4–C3–C14 120°, C3–C4–C5 120°, C4–C5–C6 121°, C5–C6–C7 124°, C5–C6–C13 118°, C7–C6–C13 118°, C6–C7–C8 129°, C7–C8–O9 122°, C7–C8–C10 124°, O9–C8–C10 114°, C8–C10–C11 118°, C8–C10–C12 121°, C11–C10–C12 60°, C10–C11–C12 59°, C10–C12–C11 61°, C6–C13–C14 122°, C3–C14–C13 120°

CS[C@@H]1COC(=O)[C@@H]1OC(C)=O

atom,x (Å),y (Å),z (Å)
C1,0.996,-1.997,0.744
S2,-0.711,-1.490,1.027
C3,-1.108,-0.658,-0.521
C4,-0.946,-1.520,-1.777
O5,0.367,-1.242,-2.298
C6,0.861,-0.097,-1.776
O7,1.950,0.320,-2.022
C8,-0.197,0.520,-0.875
O9,0.439,1.166,0.203
C10,-0.389,1.926,0.959
C11,0.330,2.474,2.149
O12,-1.547,2.097,0.682
H13,1.084,-2.647,-0.123
H14,1.650,-1.134,0.636
H15,1.289,-2.555,1.631
H16,-2.137,-0.333,-0.392
H17,-1.679,-1.257,-2.539
H18,-1.002,-2.585,-1.569
H19,-0.765,1.245,-1.462
H20,1.323,2.814,1.870
H21,-0.251,3.281,2.581
H22,0.438,1.673,2.877

Bonds of each atom but hydrogen, with their lengths:
C1: S2 1.803, H13 1.087, H14 1.088, H15 1.088
S2: C1 1.803, C3 1.802
C3: S2 1.802, C4 1.532, C8 1.531, H16 1.087
C4: C3 1.532, O5 1.440, H17 1.090, H18 1.087
O5: C4 1.440, C6 1.352
C6: O5 1.352, O7 1.192, C8 1.520
O7: C6 1.192
C8: C3 1.531, C6 1.520, O9 1.409, H19 1.092
O9: C8 1.409, C10 1.355
C10: O9 1.355, C11 1.494, O12 1.203
C11: C10 1.494, H20 1.086, H21 1.084, H22 1.088
O12: C10 1.203

Angles: C1–S2–C3 102°, S2–C3–C4 115°, S2–C3–C8 115°, C4–C3–C8 100°, C3–C4–O5 107°, C4–O5–C6 111°, O5–C6–O7 123°, O5–C6–C8 109°, O7–C6–C8 128°, C3–C8–C6 104°, C3–C8–O9 116°, C6–C8–O9 109°, C8–O9–C10 114°, O9–C10–C11 111°, O9–C10–O12 123°, C11–C10–O12 126°